**Computed bond strengths of CC(=O)NCC(=O)F (isolated molecules, 298.15 K, some bonds left out, ±0.5 kcal/mol)**

bond: radicals formed | bond dissociation enthalpy (kcal/mol)
C-C: methyl radical ([CH3]) + O=[C]NCC(=O)F | 89.9
C-N: acetyl radical (C[C]=O) + [NH]CC(=O)F | 96.6
C-N: CC([NH])=O + [CH2]C(=O)F | 90.6
C-C: [CH2]NC(C)=O + O=[C]F | 88.9
C-F: CC(=O)NC[C]=O + fluorine atom ([F]) | 121.6
C-H: [CH2]C(=O)NCC(=O)F + hydrogen atom ([H]) | 100.6
N-H: CC(=O)[N]CC(=O)F + hydrogen atom ([H]) | 109.0